Computed conformers of C[C@@H]([C@@H]1CC[C@@]2(C)CCC[C@@H]12)[C@H]1CCCCN1 (isolated molecules, atoms numbered as in the SMILES, hydrogens last, ±0.4 kJ/mol)

conformer  shape                                                       ΔE (kJ/mol)
1          C1-C2-C3-C4 -58°; C1-C2-C12-C13 -61°; C2 on C12 equatorial  0.0
2          C1-C2-C3-C4 -46°; C1-C2-C12-C13 -51°; C2 on C12 equatorial  3.1
3          C1-C2-C3-C4 53°; C1-C2-C12-C13 52°; C2 on C12 equatorial    3.9
4          C1-C2-C3-C4 38°; C1-C2-C12-C13 162°; C2 on C12 equatorial   7.8
5          C1-C2-C3-C4 -150°; C1-C2-C12-C13 56°; C2 on C12 equatorial  10.5